Enthalpies of isomers, computed (isolated molecules, 298.15 K):

C4H11NOS (±1.4 kJ/mol):

isomer,enthalpy above the lowest of these (kJ/mol)
NCC[C@H](O)CS,0
CSC[C@H](N)CO,16
CC[C@H](N)[S@](C)=O,56

C7H13NS (±1.7 kJ/mol):

isomer,enthalpy above the lowest of these (kJ/mol)
CSC[C@H](C#N)C(C)C,0
CC(C)(C)CSCC#N,2
C=C[C@H]1CCC[C@@H](S)N1,39
C=CN1CCC(S)CC1,47
C=CN1CC[C@H](SC)C1,75
C=CC1CCN(S)CC1,83
C=C(C)/C(CSC)=N/C,94
S[C@H]1CCN(C2CC2)C1,110
C=C[C@H]1CCN(SC)C1,114
SN1CC[C@H](C2CC2)C1,131
CC#CCSCN(C)C,200
C#CCCSCN(C)C,214

C8H6FN3S (±2 kJ/mol):

isomer,enthalpy above the lowest of these (kJ/mol)
Fc1ccc(Nc2cnccn2)s1,0
N#Cc1ccc(NC(=S)NF)cc1,111

C11H13NO2S (±1 kJ/mol):

isomer,enthalpy above the lowest of these (kJ/mol)
O=C[C@H]1C[C@H]2[C@H](CSc3cnco3)C[C@H]21,0
O=C[C@H]1C[C@H]2[C@@H](CSc3cnco3)C[C@@H]21,170
O=C[C@H]1C[C@@H]2[C@H](CSc3cnco3)C[C@H]21,176

C14H16O2 (±3 kJ/mol):

isomer,enthalpy above the lowest of these (kJ/mol)
CC(=O)C/C=C\C(=O)CCc1ccccc1,0
Cc1ccc(C(=O)CC(=O)C2CCC2)cc1,16
C=CCCC(=O)C(=O)CCc1ccccc1,26
CC#CC[C@H](OC(C)=O)c1ccc(C)cc1,51
C=CO[C@H](/C=C/CC(C)=O)c1ccccc1,99

C16H23FN4O2 (±1.4 kJ/mol):

isomer,enthalpy above the lowest of these (kJ/mol)
Cc1cc(C(N)=O)ccc1C(=O)C[C@H]1CNC[C@@H]([C@H](N)F)[C@H]1N,0
Cc1cc(C(N)=O)ccc1C(=O)C[C@H]1CNC[C@H]([C@H](N)F)[C@@H]1N,4
Cc1cc(C(N)=O)ccc1C(=O)C[C@H]1CNC[C@H]([C@@H](N)F)[C@@H]1N,5
Cc1cc(C(N)=O)ccc1C(=O)C[C@H]1CNC[C@H]([C@@H](N)F)[C@H]1N,13